**Conformers (computed, isolated molecules, atoms numbered as in the SMILES, hydrogens last, ±0.4 kJ/mol)**

**C=C(CF)CO/C=C\c1ccncc1**

conformer: shape | relative energy (kJ/mol)
1: C1-C2-C3-F4 -125°; C1-C2-C5-O6 -126°; C2-C5-O6-C7 69°; C5-O6-C7-C8 -162°; C7-C8-C9-C10 177° | 0.00
2: C1-C2-C3-F4 125°; C1-C2-C5-O6 126°; C2-C5-O6-C7 -70°; C5-O6-C7-C8 160°; C7-C8-C9-C10 -178° | 0.00
3: C1-C2-C3-F4 -125°; C1-C2-C5-O6 -127°; C2-C5-O6-C7 71°; C5-O6-C7-C8 -156°; C7-C8-C9-C10 -5° | 0.06
4: C1-C2-C3-F4 -121°; C1-C2-C5-O6 5°; C2-C5-O6-C7 80°; C5-O6-C7-C8 -170°; C7-C8-C9-C10 -2° | 0.75
5: C1-C2-C3-F4 -3°; C1-C2-C5-O6 -129°; C2-C5-O6-C7 70°; C5-O6-C7-C8 -165°; C7-C8-C9-C10 177° | 1.18

**COc1cc(C(F)(F)F)n[nH]1**

1: C1-O2-C3-C4 0°; C4-C5-C6-F7 -119° | 0.00
2: C1-O2-C3-C4 179°; C4-C5-C6-F7 -119° | 13.23

**COc1c[nH]c2cc(C(C)C)ccc12**

1: C1-O2-C3-C4 0°; C7-C8-C9-C10 118° | 0.00
2: C1-O2-C3-C4 0°; C7-C8-C9-C10 -62° | 1.15
3: C1-O2-C3-C4 -1°; C7-C8-C9-C10 -72° | 1.35
4: C1-O2-C3-C4 -110°; C7-C8-C9-C10 115° | 8.20

**Cc1nnc(S(=O)(=O)Nc2ccc3ccccc3c2)[nH]1**

1: N4-C5-S6-O7 -57°; C5-S6-N9-C10 55°; S6-N9-C10-C11 78° | 0.00
2: N4-C5-S6-O7 -168°; C5-S6-N9-C10 -57°; S6-N9-C10-C11 -77° | 0.10
3: N4-C5-S6-O7 -168°; C5-S6-N9-C10 -55°; S6-N9-C10-C11 106° | 1.05
4: N4-C5-S6-O7 -167°; C5-S6-N9-C10 -54°; S6-N9-C10-C11 107° | 1.08

**C#C[C@H]1COC(=O)[C@H]1C=O**

conformer: shape; relative energy (kJ/mol)
1: C6-C8-C9-O10 159°; 0.00
2: C6-C8-C9-O10 93°; 0.10
3: C6-C8-C9-O10 28°; 0.56
4: C6-C8-C9-O10 -118°; 3.71
5: C6-C8-C9-O10 16°; 14.45

**C#C[C@H]1COC(=O)[C@@H]1C=O**

1: C6-C8-C9-O10 -122°; 0.00
2: C6-C8-C9-O10 126°; 8.11